**Calculated reaction enthalpies from bond strengths (isolated molecules, 298.15 K, bond dissociation enthalpies in kcal/mol, from a machine-learned potential, ±0.5 kcal/mol)**

NC(=O)CC(N)CCl + hydrogen peroxide, OO → NC(=O)CO + NC(O)CCl: ΔH -55.0 kcal/mol
  broken: C-C in NC(=O)CC(N)CCl 79.1, O-O in hydrogen peroxide, OO 50.1
  formed: C-O in NC(=O)CO 92.2, C-O in NC(O)CCl 92.0

CC(=O)Nc1ccc(Br)nc1 + hydrogen, [H][H] → methane, C + O=CNc1ccc(Br)nc1: ΔH -6.3 kcal/mol
  broken: C-C in CC(=O)Nc1ccc(Br)nc1 88.9, H-H in hydrogen, [H][H] 104.1
  formed: C-H in methane, C 104.7, C-H in O=CNc1ccc(Br)nc1 94.6

COC(=O)C1CCCC(Cc2ccccc2)O1 + hydrogen sulfide, S → thiophenol, Sc1ccccc1 + COC(=O)C1CCCC(C)O1: ΔH 5.1 kcal/mol
  broken: C-C in COC(=O)C1CCCC(Cc2ccccc2)O1 104.7, S-H in hydrogen sulfide, S 90.9
  formed: C-S in thiophenol, Sc1ccccc1 87.6, C-H in COC(=O)C1CCCC(C)O1 102.9

O=C(NCCO)OCBr + ammonia, N → NCNC(=O)OCBr + methanol, CO: ΔH 9.3 kcal/mol
  broken: C-C in O=C(NCCO)OCBr 82.2, N-H in ammonia, N 107.2
  formed: C-N in NCNC(=O)OCBr 84.1, C-H in methanol, CO 96.0

CSCN(C)C(=O)CF + ammonia, N → NF + CSCN(C)C(C)=O: ΔH 44.3 kcal/mol
  broken: F-C in CSCN(C)C(=O)CF 105.6, N-H in ammonia, N 107.2
  formed: F-N in NF 69.7, C-H in CSCN(C)C(C)=O 98.8